**Bonds broken and formed, computed (gas phase, 298.15 K, bond dissociation enthalpies in kJ/mol, ±3 kJ/mol)**

CS(=O)(=O)c1ccc2ccc(C(=O)O)nc2c1 + chlorine, ClCl → CS(=O)(=O)c1ccc2ccc(Cl)nc2c1 + O=C(O)Cl: ΔH -73.2 kJ/mol
  broken: C-C in CS(=O)(=O)c1ccc2ccc(C(=O)O)nc2c1 423.0, Cl-Cl in chlorine, ClCl 242.0
  formed: C-Cl in CS(=O)(=O)c1ccc2ccc(Cl)nc2c1 386.2, C-Cl in O=C(O)Cl 352.0

COC(=O)C(C=O)CP(C)C + bromine, BrBr → CP(C)CBr + COC(=O)C(Br)C=O: ΔH -10.5 kJ/mol
  broken: C-C in COC(=O)C(C=O)CP(C)C 310.8, Br-Br in bromine, BrBr 192.5
  formed: C-Br in CP(C)CBr 279.1, C-Br in COC(=O)C(Br)C=O 234.7